Effects of one substituent, calculated (isolated molecules, 298.15 K, from a machine-learned potential, ±0.6 kcal/mol):

**Bond dissociation enthalpy**

| substituent | molecule | product | bond dissociation enthalpy (kcal/mol) |
| --- | --- | --- | --- |
| hydroxy | O=C(CO)Nc1cccc(C(F)(F)F)c1 | O=C([CH]O)Nc1cccc(C(F)(F)F)c1 + [H] | 84.4 |
| mercapto | O=C(CS)Nc1cccc(C(F)(F)F)c1 | O=C([CH]S)Nc1cccc(C(F)(F)F)c1 + [H] | 85.6 |
| ethynyl | C#CCC(=O)Nc1cccc(C(F)(F)F)c1 | C#C[CH]C(=O)Nc1cccc(C(F)(F)F)c1 + [H] | 86.4 |
| formyl | O=CCC(=O)Nc1cccc(C(F)(F)F)c1 | O=C[CH]C(=O)Nc1cccc(C(F)(F)F)c1 + [H] | 89.7 |
| acetyl | CC(=O)CC(=O)Nc1cccc(C(F)(F)F)c1 | CC(=O)[CH]C(=O)Nc1cccc(C(F)(F)F)c1 + [H] | 90.6 |
| methoxycarbonyl | COC(=O)CC(=O)Nc1cccc(C(F)(F)F)c1 | COC(=O)[CH]C(=O)Nc1cccc(C(F)(F)F)c1 + [H] | 92.3 |
| acetoxy | CC(=O)OCC(=O)Nc1cccc(C(F)(F)F)c1 | CC(=O)O[CH]C(=O)Nc1cccc(C(F)(F)F)c1 + [H] | 92.4 |
| methyl | CCC(=O)Nc1cccc(C(F)(F)F)c1 | C[CH]C(=O)Nc1cccc(C(F)(F)F)c1 + [H] | 92.9 |
| ethyl | CCCC(=O)Nc1cccc(C(F)(F)F)c1 | CC[CH]C(=O)Nc1cccc(C(F)(F)F)c1 + [H] | 93.7 |
| bromo | O=C(CBr)Nc1cccc(C(F)(F)F)c1 | O=C([CH]Br)Nc1cccc(C(F)(F)F)c1 + [H] | 93.9 |
| nitro | O=C(C[N+](=O)[O-])Nc1cccc(C(F)(F)F)c1 | O=C([CH][N+](=O)[O-])Nc1cccc(C(F)(F)F)c1 + [H] | 95.5 |
| methylsulfonyl | CS(=O)(=O)CC(=O)Nc1cccc(C(F)(F)F)c1 | CS(=O)(=O)[CH]C(=O)Nc1cccc(C(F)(F)F)c1 + [H] | 99.5 |

| substituent | molecule | product | bond dissociation enthalpy (kcal/mol) |
| --- | --- | --- | --- |
| ethynyl | C#CCC#CCOC(C)=O | C#C[CH2] + [C]#CCOC(C)=O | 111.2 |
| phenyl | CC(=O)OCC#CCc1ccccc1 | [C]#CCOC(C)=O + [CH2]c1ccccc1 | 113.5 |
| cyano | CC(=O)OCC#CCC#N | [C]#CCOC(C)=O + [CH2]C#N | 114.5 |
| dimethylamino | CC(=O)OCC#CCN(C)C | [C]#CCOC(C)=O + [CH2]N(C)C | 117.2 |
| methylthio | CSCC#CCOC(C)=O | [CH2]SC + [C]#CCOC(C)=O | 117.8 |
| carboxy | CC(=O)OCC#CCC(=O)O | [C]#CCOC(C)=O + [CH2]C(=O)O | 119.7 |
| methoxy | COCC#CCOC(C)=O | [CH2]OC + [C]#CCOC(C)=O | 120.2 |
| hydroxy | CC(=O)OCC#CCO | [C]#CCOC(C)=O + [CH2]O | 120.3 |
| chloro | CC(=O)OCC#CCCl | [C]#CCOC(C)=O + [CH2]Cl | 120.6 |
| nitro | CC(=O)OCC#CC[N+](=O)[O-] | [C]#CCOC(C)=O + [CH2][N+](=O)[O-] | 120.9 |
| acetoxy | CC(=O)OCC#CCOC(C)=O | [CH2]OC(C)=O + [C]#CCOC(C)=O | 121.7 |
| carbamoyl | CC(=O)OCC#CCC(N)=O | [C]#CCOC(C)=O + [CH2]C(N)=O | 125.2 |

**Deprotonation enthalpy**

| substituent | molecule | product | deprotonation enthalpy (kcal/mol) |
| --- | --- | --- | --- |
| cyano | CSc1cc(C#N)n[nH]1 | CSc1cc(C#N)n[n-]1 | 331.1 |
| carbamoyl | CSc1cc(C(N)=O)n[nH]1 | CSc1cc(C(N)=O)n[n-]1 | 337.4 |
| 4-chlorophenyl | CSc1cc(-c2ccc(Cl)cc2)n[nH]1 | CSc1cc(-c2ccc(Cl)cc2)n[n-]1 | 338.1 |
| chloro | CSc1cc(Cl)n[nH]1 | CSc1cc(Cl)n[n-]1 | 340.3 |
| phenyl | CSc1cc(-c2ccccc2)n[nH]1 | CSc1cc(-c2ccccc2)n[n-]1 | 341.4 |
| aminomethyl | CSc1cc(CN)n[nH]1 | CSc1cc(CN)n[n-]1 | 344.8 |
| methoxy | COc1cc(SC)[nH]n1 | COc1cc(SC)[n-]n1 | 346.6 |
| cyclopropyl | CSc1cc(C2CC2)n[nH]1 | CSc1cc(C2CC2)n[n-]1 | 347.3 |
| hydroxy | CSc1cc(O)n[nH]1 | CSc1cc(O)n[n-]1 | 347.5 |
| dimethylamino | CSc1cc(N(C)C)n[nH]1 | CSc1cc(N(C)C)n[n-]1 | 348.6 |
| H | CSc1ccn[nH]1 | CSc1ccn[n-]1 | 349.0 |
| methyl | CSc1cc(C)n[nH]1 | CSc1cc(C)n[n-]1 | 350.3 |